**Heats of reaction, computed (isolated molecules, 298.15 K, from a machine-learned potential, ±0.03 eV)**

reaction: type | heat of reaction (eV) | ΔG (eV) | log10 K
- CSc1csc(S)n1 + chlorine, ClCl -> Sc1nc(SCCl)cs1 + hydrogen chloride, Cl: chlorination of a saturated carbon | -1.175 | -1.130 | 19.1
- CSc1csc(S)n1 + nitric acid, O[N+](=O)[O-] -> CSc1nc(S)sc1[N+](=O)[O-] + water, O: nitration of the aromatic ring with nitric acid | -1.143 | -1.055 | 17.8
- CSc1csc(S)n1 + chlorine, ClCl -> CSc1nc(S)sc1Cl + hydrogen chloride, Cl: chlorination of the aromatic ring | -1.055 | -1.036 | 17.5
- CSc1csc(S)n1 + hydrogen peroxide, OO -> CS(=O)c1csc(S)n1 + water, O: oxidation of the sulfur atom with hydrogen peroxide | -2.179 | -2.106 | 35.6
- Nc1cc2cccc(O)c2[nH]1 + nitric acid, O[N+](=O)[O-] -> Nc1[nH]c2c(O)cccc2c1[N+](=O)[O-] + water, O: nitration of the aromatic ring with nitric acid | -1.631 | -1.546 | 26.1
- Nc1cc2cccc(O)c2[nH]1 + chlorine, ClCl -> Nc1cc2c(Cl)ccc(O)c2[nH]1 + hydrogen chloride, Cl: chlorination of the aromatic ring | -1.306 | -1.286 | 21.7
- Nc1cc2cccc(O)c2[nH]1 + chlorine, ClCl -> Nc1[nH]c2c(O)cccc2c1Cl + hydrogen chloride, Cl: chlorination of the aromatic ring | -1.246 | -1.230 | 20.8
- Nc1cc2cccc(O)c2[nH]1 + nitric acid, O[N+](=O)[O-] -> Nc1cc2c([N+](=O)[O-])ccc(O)c2[nH]1 + water, O: nitration of the aromatic ring with nitric acid | -1.458 | -1.391 | 23.5
- COc1ccc(P(C)(C)=O)cc1 + chlorine, ClCl -> COc1ccc(P(C)(C)=O)c(Cl)c1 + hydrogen chloride, Cl: chlorination of the aromatic ring | -1.252 | -1.217 | 20.6
- COc1ccc(P(C)(C)=O)cc1 + nitric acid, O[N+](=O)[O-] -> COc1ccc(P(C)(C)=O)cc1[N+](=O)[O-] + water, O: nitration of the aromatic ring with nitric acid | -1.059 | -1.000 | 16.9
- COc1ccc(P(C)(C)=O)cc1 + chlorine, ClCl -> CP(C)(=O)c1ccc(OCCl)cc1 + hydrogen chloride, Cl: chlorination of a saturated carbon | -1.285 | -1.252 | 21.2
- COc1ccc(P(C)(C)=O)cc1 + chlorine, ClCl -> COc1ccc(P(C)(=O)CCl)cc1 + hydrogen chloride, Cl: chlorination of a saturated carbon | -1.067 | -1.036 | 17.5
- COc1ccc(P(C)(C)=O)cc1 + chlorine, ClCl -> COc1ccc(P(C)(C)=O)cc1Cl + hydrogen chloride, Cl: chlorination of the aromatic ring | -1.191 | -1.165 | 19.7
- COc1ccc(P(C)(C)=O)cc1 + nitric acid, O[N+](=O)[O-] -> COc1ccc(P(C)(C)=O)c([N+](=O)[O-])c1 + water, O: nitration of the aromatic ring with nitric acid | -1.167 | -1.086 | 18.4